**Isomers (calculated, isolated molecules, 298.15 K)**

C14H16N2O (±0.3 kcal/mol)

{"isomer": "C=C[C@@H](N/C=C\\COC)c1ccc(C#N)cc1", "relative_enthalpy_kcal_per_mol": 0.0}
{"isomer": "C=C[C@@H](N/C=C/COC)c1ccc(C#N)cc1", "relative_enthalpy_kcal_per_mol": 2.2}

C11H18O3 (±0.6 kcal/mol)

{"isomer": "CC(C)(C)[C@@H]1CCC(=O)[C@H](C(=O)O)C1", "relative_enthalpy_kcal_per_mol": 0.0}
{"isomer": "CC(=O)O[C@@H]1C[C@H](C(C)C)CCC1=O", "relative_enthalpy_kcal_per_mol": 6.6}

C7H9F2NO2 (±0.2 kcal/mol)

{"isomer": "CC[C@@H]1C(=O)NC(=O)[C@H]1C(F)F", "relative_enthalpy_kcal_per_mol": 0.0}
{"isomer": "CC[C@@H]1C(=O)NC(=O)[C@@H]1C(F)F", "relative_enthalpy_kcal_per_mol": 3.2}

C14H11NO3 (±0.8 kcal/mol)

{"isomer": "N#Cc1ccc([C@@H](O)C(=O)Cc2ccco2)cc1", "relative_enthalpy_kcal_per_mol": 0.0}
{"isomer": "O=[N+]([O-])c1ccc(/C=C/C=C/c2ccco2)cc1", "relative_enthalpy_kcal_per_mol": 67.7}

C8H7BrN2O2 (±0.2 kcal/mol)

{"isomer": "O=[N+]([O-])c1ccc(/C=N/CBr)cc1", "relative_enthalpy_kcal_per_mol": 0.0}
{"isomer": "O=[N+]([O-])c1ccc(/C=N\\CBr)cc1", "relative_enthalpy_kcal_per_mol": 5.4}

C7H15BrN2O (±0.5 kcal/mol)

{"isomer": "CC(C)(C)CNC(=O)NCBr", "relative_enthalpy_kcal_per_mol": 0.0}
{"isomer": "CC(C)(C)CNC(=O)[C@@H](N)Br", "relative_enthalpy_kcal_per_mol": 3.4}
{"isomer": "CC(C)(C)[C@@H](N)C(=O)NCBr", "relative_enthalpy_kcal_per_mol": 6.6}
{"isomer": "CC(=O)NC[C@@H](CN)CCBr", "relative_enthalpy_kcal_per_mol": 8.4}
{"isomer": "C[C@@H](N)N1CCC[C@@H](O)[C@H]1Br", "relative_enthalpy_kcal_per_mol": 16.1}
{"isomer": "CO[C@@H]1CCCC[C@]1(Br)NN", "relative_enthalpy_kcal_per_mol": 42.8}
{"isomer": "N[C@@H](NO)C1(Br)CCCCC1", "relative_enthalpy_kcal_per_mol": 47.2}
{"isomer": "ON[C@@H]1CCCCCN[C@H]1Br", "relative_enthalpy_kcal_per_mol": 59.5}

C6H7F3OS (±0.2 kcal/mol)

{"isomer": "C[S@@](=O)C1=C[C@@H](C(F)(F)F)C1", "relative_enthalpy_kcal_per_mol": 0.0}
{"isomer": "C[S@@](=O)C1=C[C@H](C(F)(F)F)C1", "relative_enthalpy_kcal_per_mol": 0.3}

C11H19NO (±0.2 kcal/mol)

{"isomer": "C1C[C@@H]2CCN[C@@H]3CCOC[C@@]23C1", "relative_enthalpy_kcal_per_mol": 0.0}
{"isomer": "C1C[C@@H]2CCN[C@H]3CCOC[C@@]23C1", "relative_enthalpy_kcal_per_mol": 1.7}
{"isomer": "C1C[C@@H]2CCN[C@@H]3CCOC[C@]23C1", "relative_enthalpy_kcal_per_mol": 2.0}
{"isomer": "C1C[C@@H]2CCN[C@H]3CCOC[C@]23C1", "relative_enthalpy_kcal_per_mol": 19.6}